Computed tautomeric equilibria (isolated molecules, 298.15 K, machine-learned potential, ±0.4 kcal/mol)

tautomer A: tautomer B | ΔH (A to B) (kcal/mol) | ΔG (A to B) (kcal/mol)
COC(=O)C=COCC=O: COC(=O)C=COC=CO | 5.8 | 6.5
COC(=O)COC=CC(C)C: COC(O)=COC=CC(C)C | 25.0 | 24.9
COC=CCC(C)=O: COC=CC=C(C)O | 5.1 | 5.8
COC=CCC(C)=O: C=C(O)CC=COC | 11.1 | 11.9